Bond strengths, calculated (isolated molecules, 298.15 K, some bonds left out, machine-learned potential, ±0.5 kcal/mol)

COC1CCCCS1:

bond	radicals formed	bond dissociation enthalpy (kcal/mol)
C-O	methyl radical, [CH3] + [O]C1CCCCS1	78.9
C-O	methoxy radical, C[O] + [CH]1CCCCS1	79.9
C-H	CO[C]1CCCCS1 + hydrogen atom, [H]	91.2
C-H	COC1CCC[CH]S1 + hydrogen atom, [H]	92.0
C-H	COC1CC[CH]CS1 + hydrogen atom, [H]	96.0
C-H	[CH2]OC1CCCCS1 + hydrogen atom, [H]	96.8
C-H	COC1[CH]CCCS1 + hydrogen atom, [H]	97.0
C-H	COC1C[CH]CCS1 + hydrogen atom, [H]	97.3

COOCCC(C)=O:

bond	radicals formed	bond dissociation enthalpy (kcal/mol)
O-O	methoxy radical, C[O] + CC(=O)CC[O]	39.2
C-O	methyl radical, [CH3] + CC(=O)CCO[O]	67.2
C-O	CO[O] + [CH2]CC(C)=O	69.1
C-C	[CH2]COOC + acetyl radical, C[C]=O	85.1
C-C	COOCC[C]=O + methyl radical, [CH3]	85.1
C-H	COOC[CH]C(C)=O + hydrogen atom, [H]	93.8
C-H	[CH2]C(=O)CCOOC + hydrogen atom, [H]	96.7

OOC=CCl:

bond	radicals formed	bond dissociation enthalpy (kcal/mol)
O-O	hydroxyl radical, [OH] + [O]C=CCl	15.9
C-O	[O]O + [CH]=CCl	80.6
O-H	[O]OC=CCl + hydrogen atom, [H]	87.3
C-Cl	[CH]=COO + chlorine atom, [Cl]	94.5
C-H	OOC=[C]Cl + hydrogen atom, [H]	111.3